# Bonds broken and formed, calculated (gas phase, 298.15 K, bond dissociation enthalpies in kcal/mol, ±0.5 kcal/mol)

C#CCCCC(Br)CC(C)=O + hydrogen sulfide, S -> CC(=O)CC(Br)CS + ethylacetylene, C#CCC: ΔH 3.7 kcal/mol
  broken: C-C in C#CCCCC(Br)CC(C)=O 89.1, S-H in hydrogen sulfide, S 90.9
  formed: C-S in CC(=O)CC(Br)CS 73.9, C-H in ethylacetylene, C#CCC 102.4

C#CCCCCBr + hydrogen bromide, Br -> C#CCCCC(Br)Br + hydrogen, [H][H]: ΔH 15.8 kcal/mol
  broken: C-H in C#CCCCCBr 98.6, Br-H in hydrogen bromide, Br 87.2
  formed: C-Br in C#CCCCC(Br)Br 65.9, H-H in hydrogen, [H][H] 104.1